Computed vibrations (gas phase, harmonic):

**CO[C@@](O)(CCC(=O)O)C(C)=O, C7H12O5**

Vibrational wavenumbers, cm⁻¹: 28, 40, 60, 96, 119, 144, 167, 175, 209, 258, 292, 319, 366, 395, 476, 494, 534, 537, 551, 593, 623, 648, 679, 700, 822, 895, 974, 979, 1004, 1041, 1062, 1111, 1134, 1175, 1181, 1197, 1214, 1233, 1261, 1288, 1329, 1383, 1403, 1431, 1437, 1464, 1468, 1476, 1477, 1486, 1500, 1527, 1763, 1810, 3015, 3059, 3064, 3077, 3105, 3115, 3131, 3144, 3156, 3182, 3670, 3770
Zero-point energy: 511.5 kJ/mol
Entropy at 298.15 K (vibrations below 60 cm^-1 counted as 60): 479.5 J/(mol K)
Rotational constants (GHz): 1.600, 0.660, 0.592

**C=C[C@@H]1CCC[C@@](N)(OC)C1, C9H17NO**

Vibrational wavenumbers, cm⁻¹: 60, 92, 119, 153, 212, 233, 262, 301, 313, 343, 348, 381, 396, 434, 478, 492, 566, 659, 710, 742, 815, 817, 870, 880, 907, 933, 957, 986, 1015, 1027, 1039, 1063, 1073, 1101, 1112, 1134, 1154, 1181, 1210, 1216, 1232, 1289, 1316, 1324, 1332, 1342, 1349, 1378, 1392, 1402, 1409, 1468, 1475, 1483, 1487, 1496, 1504, 1510, 1517, 1657, 1686, 3006, 3016, 3025, 3036, 3041, 3050, 3065, 3078, 3080, 3085, 3099, 3132, 3135, 3178, 3228, 3504, 3599
Zero-point energy: 665.1 kJ/mol
Entropy at 298.15 K (vibrations below 60 cm^-1 counted as 60): 433.9 J/(mol K)
Rotational constants (GHz): 1.638, 0.837, 0.684

**C=C[C@@H]1CCC[C@](N)(OC)C1, C9H17NO**

Vibrational wavenumbers, cm⁻¹: 72, 86, 102, 137, 210, 224, 251, 288, 318, 331, 344, 379, 404, 433, 494, 507, 521, 581, 679, 767, 808, 844, 866, 900, 932, 935, 947, 975, 1020, 1022, 1038, 1064, 1092, 1112, 1120, 1129, 1162, 1181, 1210, 1225, 1238, 1276, 1296, 1322, 1323, 1338, 1367, 1383, 1387, 1396, 1408, 1464, 1475, 1484, 1487, 1493, 1503, 1510, 1517, 1658, 1692, 3006, 3008, 3025, 3040, 3045, 3046, 3066, 3075, 3080, 3084, 3098, 3125, 3132, 3143, 3233, 3506, 3599
Zero-point energy: 664.2 kJ/mol
Entropy at 298.15 K (vibrations below 60 cm^-1 counted as 60): 437.5 J/(mol K)
Rotational constants (GHz): 1.619, 0.780, 0.618

**CC(=O)Cc1cc(Oc2ccccc2)on1, C12H11NO3**

Vibrational wavenumbers, cm⁻¹: 12, 21, 35, 54, 67, 89, 136, 192, 222, 281, 344, 382, 392, 418, 425, 483, 509, 553, 617, 622, 646, 683, 703, 716, 756, 773, 801, 821, 845, 858, 901, 928, 940, 986, 1000, 1007, 1020, 1034, 1039, 1044, 1051, 1092, 1156, 1173, 1176, 1184, 1243, 1262, 1308, 1318, 1345, 1346, 1399, 1467, 1476, 1484, 1486, 1491, 1529, 1543, 1633, 1647, 1654, 1778, 3043, 3070, 3114, 3136, 3168, 3190, 3198, 3206, 3213, 3218, 3290
Zero-point energy: 546.9 kJ/mol
Entropy at 298.15 K (vibrations below 60 cm^-1 counted as 60): 506.2 J/(mol K)
Rotational constants (GHz): 0.976, 0.287, 0.246

**C#Cc1cnccc1/N=C(/c1nnon1)S(C)(=O)=O, C10H7N5O3S**

Vibrational wavenumbers, cm⁻¹: 34, 37, 55, 65, 74, 113, 125, 128, 169, 190, 204, 228, 250, 285, 304, 345, 355, 402, 442, 467, 502, 511, 555, 575, 608, 619, 622, 625, 632, 661, 671, 746, 766, 772, 788, 844, 857, 923, 947, 964, 989, 995, 998, 1043, 1069, 1100, 1184, 1190, 1206, 1251, 1270, 1318, 1324, 1351, 1396, 1433, 1454, 1469, 1480, 1510, 1568, 1594, 1627, 1725, 2161, 3055, 3160, 3181, 3184, 3185, 3216, 3454
Zero-point energy: 446.2 kJ/mol
Entropy at 298.15 K (vibrations below 60 cm^-1 counted as 60): 556.1 J/(mol K)
Rotational constants (GHz): 0.617, 0.252, 0.238

**C#Cc1cnccc1/N=C(\c1nnon1)S(C)(=O)=O, C10H7N5O3S**

Vibrational wavenumbers, cm⁻¹: 32, 37, 40, 60, 66, 104, 126, 130, 176, 187, 212, 238, 247, 264, 297, 336, 350, 408, 475, 477, 498, 537, 547, 581, 609, 626, 636, 641, 645, 667, 677, 751, 762, 775, 783, 849, 857, 949, 956, 972, 977, 995, 1002, 1046, 1068, 1097, 1184, 1188, 1205, 1252, 1267, 1314, 1319, 1355, 1391, 1432, 1451, 1457, 1469, 1509, 1545, 1591, 1628, 1714, 2166, 3070, 3174, 3183, 3186, 3199, 3214, 3454
Zero-point energy: 446.7 kJ/mol
Entropy at 298.15 K (vibrations below 60 cm^-1 counted as 60): 556.8 J/(mol K)
Rotational constants (GHz): 0.542, 0.296, 0.249